Calculated forces (±9 meV/Å), one bond to hydrogen stretched or pressed. Atoms in the order of the SMILES, hydrogens last

| molecule | bond | relaxed length (Å) | length (Å) | force on H, away from its neighbour (meV/Å) | energy above the relaxed shape (meV) |
| --- | --- | --- | --- | --- | --- |
| C#CCCC(=O)O[C@@H](C=C)C=O | C10–H21 | 1.080 | 0.993 | 3922 | 155 |
| Cc1ccc(/C=C\[C@@H](C=O)C(F)F)cc1 | C3–H19 | 1.083 | 1.407 | -4713 | 1033 |